A molecule relaxed and distorted, calculated positions (Å). Atoms in the order of the SMILES, hydrogens last

**COC(C)(OC)C(C)=O**

Relaxed:
21
positions
C -1.255 -1.675 -0.740
O -0.756 -0.349 -0.701
C 0.060 -0.058 0.412
C -0.646 -0.256 1.743
O 1.192 -0.872 0.455
C 2.046 -0.762 -0.674
C 0.423 1.440 0.278
C -0.504 2.320 -0.511
O 1.407 1.862 0.836
H -0.459 -2.400 -0.572
H -1.670 -1.815 -1.734
H -2.043 -1.826 -0.002
H -0.834 -1.314 1.907
H -1.588 0.288 1.760
H 0.000 0.108 2.538
H 2.807 -1.528 -0.553
H 1.499 -0.938 -1.600
H 2.525 0.216 -0.708
H -1.534 2.176 -0.187
H -0.468 2.030 -1.560
H -0.203 3.355 -0.390

0.579 eV higher:
21
positions
C -1.255 -1.675 -0.740
O -0.756 -0.349 -0.701
C 0.060 -0.058 0.412
C -0.568 -0.213 1.839
O 1.192 -0.872 0.455
C 2.046 -0.762 -0.674
C 0.423 1.440 0.278
C -0.504 2.320 -0.511
O 1.407 1.862 0.836
H -0.459 -2.400 -0.572
H -1.670 -1.815 -1.734
H -2.043 -1.826 -0.002
H -0.834 -1.314 1.907
H -1.588 0.288 1.760
H 0.000 0.108 2.538
H 2.807 -1.528 -0.553
H 1.499 -0.938 -1.600
H 2.525 0.216 -0.708
H -1.534 2.176 -0.187
H -0.468 2.030 -1.560
H -0.203 3.355 -0.390